Reaction energies (computed, isolated molecules, 298.15 K, ±3 kJ/mol):

reaction: heat of reaction (kJ/mol), Gibbs energy of reaction (kJ/mol), log10 K
- NCC1CCN(C(N)=O)CC1 + O (water) = N (ammonia) + NCC1CCN(C(=O)O)CC1: -8, -8, 1.4
- NCC1CCN(C(N)=O)CC1 + C (methane) = CC1CCN(C(N)=O)CC1 + CN (methylamine): 18, 10, -1.8
- NCC1CCN(C(N)=O)CC1 + ClCl (chlorine) = NC(=O)N1CCC(C(N)Cl)CC1 + Cl (hydrogen chloride): -148, -144, 25.2
- NCC1CCN(C(N)=O)CC1 + ClCl (chlorine) = NCC1(Cl)CCN(C(N)=O)CC1 + Cl (hydrogen chloride): -145, -140, 24.5